Reaction enthalpies from bond strengths (computed, gas phase, 298.15 K, bond dissociation enthalpies in kJ/mol, from a machine-learned potential, ±2 kJ/mol)

N#Cc1cnc(Cl)cn1 + hydrogen sulfide, S -> N#Cc1cnc(S)cn1 + hydrogen chloride, Cl; broken C-Cl in N#Cc1cnc(Cl)cn1 387, S-H in hydrogen sulfide, S 380; formed C-S in N#Cc1cnc(S)cn1 359, Cl-H in hydrogen chloride, Cl 431; ΔH 767 - 790 = -23 kJ/mol

N#Cc1cnc(N)cn1 + hydrogen peroxide, OO -> Nc1cnc(O)cn1 + N#CO; broken C-C in N#Cc1cnc(N)cn1 538, O-O in hydrogen peroxide, OO 210; formed C-O in Nc1cnc(O)cn1 474, C-O in N#CO 492; ΔH 748 - 966 = -218 kJ/mol

N#Cc1cnc(S)cn1 + chloromethane, CCl -> methane, C + N#Cc1ncc(S)nc1Cl; broken H-C in N#Cc1cnc(S)cn1 457, C-Cl in chloromethane, CCl 350; formed H-C in methane, C 438, C-Cl in N#Cc1ncc(S)nc1Cl 385; ΔH 807 - 823 = -16 kJ/mol

NC(=O)c1cnc(C(=O)O)cn1 + methane, C -> Cc1cnc(C(=O)O)cn1 + formamide, NC=O; broken C-C in NC(=O)c1cnc(C(=O)O)cn1 416, C-H in methane, C 438; formed C-C in Cc1cnc(C(=O)O)cn1 427, C-H in formamide, NC=O 393; ΔH 854 - 820 = 34 kJ/mol